# Electron affinities of radicals, computed (isolated molecules, 298.15 K, machine-learned potential, ±2 kJ/mol)

radical: anion, electron affinity (kJ/mol)
CS[CH]C(=O)CCCO: CS[CH-]C(=O)CCCO, 217.3
C#Cc1nc(S([CH2])(=O)=O)c[nH]1: C#Cc1nc(S([CH2-])(=O)=O)c[nH]1, 220.7
CSCC(=O)[CH]CCO: CSCC(=O)[CH-]CCO, 235.4
C#CC1=NC(S(C)(=O)=O)=C[N]1: C#Cc1nc(S(C)(=O)=O)c[n-]1, 359.0
[C]#Cc1nc(S(C)(=O)=O)c[nH]1: [C-]#Cc1nc(S(C)(=O)=O)c[nH]1, 372.7